Bond strengths, calculated (isolated molecules, 298.15 K, ±2 kJ/mol)

**CSc1ccc(C#N)nn1**

bond: radicals formed; bond dissociation enthalpy (kJ/mol)
C-S: [CH3] + N#Cc1ccc([S])nn1; 322.1
C-S: C[S] + N#Cc1cc[c]nn1; 366.5
C-H: [CH2]Sc1ccc(C#N)nn1 + [H]; 400.7
C-H: CSc1[c]cc(C#N)nn1 + [H]; 469.9
C-H: CSc1c[c]c(C#N)nn1 + [H]; 472.9
C-C: CSc1cc[c]nn1 + [C]#N; 529.0

**CC(=O)NN1CC(Br)CC1=O**

C-Br: CC(=O)NN1C[CH]CC1=O + [Br]; 287.2
C-N: C[C]=O + [NH]N1CC(Br)CC1=O; 317.5
N-N: CC([NH])=O + O=C1CC(Br)C[N]1; 345.7
C-C: [CH3] + O=[C]NN1CC(Br)CC1=O; 379.8
C-H: CC(=O)NN1[CH]C(Br)CC1=O + [H]; 382.0
N-H: CC(=O)[N]N1CC(Br)CC1=O + [H]; 385.7
C-H: CC(=O)NN1CC(Br)[CH]C1=O + [H]; 394.6
C-H: CC(=O)NN1C[C](Br)CC1=O + [H]; 409.1
C-H: [CH2]C(=O)NN1CC(Br)CC1=O + [H]; 413.3

**NC(=O)Nc1ccco1**

C-N: N[C]=O + [NH]c1ccco1; 292.5
N-H: NC(=O)[N]c1ccco1 + [H]; 338.4
C-N: [NH2] + O=[C]Nc1ccco1; 410.4
N-H: [NH]C(=O)Nc1ccco1 + [H]; 444.1
C-N: [NH]C(N)=O + [c]1ccco1; 476.2
C-H: NC(=O)Nc1cc[c]o1 + [H]; 499.1
C-H: NC(=O)Nc1c[c]co1 + [H]; 501.6
C-H: NC(=O)Nc1[c]cco1 + [H]; 505.3

**CCCC(O)C=O**

C-C: [CH2]CC + O=C[CH]O; 296.1
C-H: CCC[C](O)C=O + [H]; 320.0
C-C: CCC[CH]O + [CH]=O; 341.7
C-O: CCC[CH]C=O + [OH]; 366.1
C-C: [CH3] + [CH2]CC(O)C=O; 374.5
C-C: [CH2]C + [CH2]C(O)C=O; 375.0
C-H: CCCC(O)[C]=O + [H]; 382.2
C-H: C[CH]CC(O)C=O + [H]; 412.9
C-H: CC[CH]C(O)C=O + [H]; 418.0
C-H: [CH2]CCC(O)C=O + [H]; 423.6
O-H: CCCC([O])C=O + [H]; 453.7

**COC(=O)c1ccccc1Cc1ccccc1**

C-H: COC(=O)c1ccccc1[CH]c1ccccc1 + [H]; 356.6
C-O: [CH3] + [O]C(=O)c1ccccc1Cc1ccccc1; 363.1
C-C: COC(=O)c1[c]cccc1 + [CH2]c1ccccc1; 377.1
C-C: [CH2]c1ccccc1C(=O)OC + [c]1ccccc1; 381.6
C-O: C[O] + O=[C]c1ccccc1Cc1ccccc1; 414.7
C-H: [CH2]OC(=O)c1ccccc1Cc1ccccc1 + [H]; 415.5
C-C: CO[C]=O + [c]1ccccc1Cc1ccccc1; 444.8
C-H: COC(=O)c1ccccc1Cc1c[c]ccc1 + [H]; 470.1
C-H: COC(=O)c1ccccc1Cc1[c]cccc1 + [H]; 471.1
C-H: COC(=O)c1cc[c]cc1Cc1ccccc1 + [H]; 471.2
C-H: COC(=O)c1ccc[c]c1Cc1ccccc1 + [H]; 471.7
C-H: COC(=O)c1ccccc1Cc1cc[c]cc1 + [H]; 471.8
C-H: COC(=O)c1c[c]ccc1Cc1ccccc1 + [H]; 473.4
C-H: COC(=O)c1[c]cccc1Cc1ccccc1 + [H]; 473.7

**CC(CCC#N)C(C)(C)C**

C-C: C[CH]CCC#N + C[C](C)C; 343.8
C-C: [CH2]C(C)C(C)(C)C + [CH2]C#N; 344.4
C-C: C[C](C)C(C)CCC#N + [CH3]; 352.0
C-C: [CH3] + CC(C)(C)[CH]CCC#N; 360.7
C-C: C[CH]C(C)(C)C + [CH2]CC#N; 364.9
C-H: CC(C[CH]C#N)C(C)(C)C + [H]; 385.5
C-H: C[C](CCC#N)C(C)(C)C + [H]; 404.6
C-H: CC([CH]CC#N)C(C)(C)C + [H]; 414.7
C-H: [CH2]C(CCC#N)C(C)(C)C + [H]; 418.4
C-H: [CH2]C(C)(C)C(C)CCC#N + [H]; 425.3
C-C: [CH2]CC(C)C(C)(C)C + [C]#N; 506.3

**CC(C)(C)CCc1cccc(-c2ccccc2)c1**

C-C: [CH2]C(C)(C)C + [CH2]c1cccc(-c2ccccc2)c1; 323.7
C-C: [CH3] + C[C](C)CCc1cccc(-c2ccccc2)c1; 361.6
C-C: C[C](C)C + [CH2]Cc1cccc(-c2ccccc2)c1; 362.2
C-H: CC(C)(C)C[CH]c1cccc(-c2ccccc2)c1 + [H]; 366.5
C-H: CC(C)(C)[CH]Cc1cccc(-c2ccccc2)c1 + [H]; 416.2
C-H: [CH2]C(C)(C)CCc1cccc(-c2ccccc2)c1 + [H]; 426.6
C-C: [CH2]CC(C)(C)C + [c]1cccc(-c2ccccc2)c1; 428.5
C-H: CC(C)(C)CCc1[c]c(-c2ccccc2)ccc1 + [H]; 470.0
C-H: CC(C)(C)CCc1c[c]cc(-c2ccccc2)c1 + [H]; 470.3
C-H: CC(C)(C)CCc1cccc(-c2[c]cccc2)c1 + [H]; 470.4
C-H: CC(C)(C)CCc1cccc(-c2c[c]ccc2)c1 + [H]; 470.7
C-H: CC(C)(C)CCc1cc[c]c(-c2ccccc2)c1 + [H]; 471.8
C-H: CC(C)(C)CCc1[c]ccc(-c2ccccc2)c1 + [H]; 471.8
C-H: CC(C)(C)CCc1cccc(-c2cc[c]cc2)c1 + [H]; 472.4
C-C: CC(C)(C)CCc1c[c]ccc1 + [c]1ccccc1; 493.1

**CN(C)c1ccc(C=O)nn1**

C-N: [CH3] + C[N]c1ccc(C=O)nn1; 322.8
C-H: [CH2]N(C)c1ccc(C=O)nn1 + [H]; 379.4
C-H: CN(C)c1ccc([C]=O)nn1 + [H]; 391.0
C-C: CN(C)c1cc[c]nn1 + [CH]=O; 409.1
C-N: C[N]C + O=Cc1cc[c]nn1; 418.8
C-H: CN(C)c1[c]cc(C=O)nn1 + [H]; 457.2
C-H: CN(C)c1c[c]c(C=O)nn1 + [H]; 473.7